**Bonds broken and formed (computed, isolated molecules, 298.15 K, bond dissociation enthalpies in kJ/mol, from a machine-learned potential, ±2 kJ/mol)**

C#CCC(C)CC#C + CCl -> C#CCC(C)CC + C#CCl: ΔH 43.8 kJ/mol
  broken: C-C in C#CCC(C)CC#C 527.3, C-Cl in CCl 349.7
  formed: C-C in C#CCC(C)CC 374.6, C-Cl in C#CCl 458.6

C#CCC(C)CC#N + CCl -> CCC#N + C#CCC(C)Cl: ΔH -7.9 kJ/mol
  broken: C-C in C#CCC(C)CC#N 351.2, C-Cl in CCl 349.7
  formed: C-C in CCC#N 350.1, C-Cl in C#CCC(C)Cl 358.7

C#CCC(C)CC(=O)OC + CCl -> C#CC + COC(=O)CC(C)CCl: ΔH -9.7 kJ/mol
  broken: C-C in C#CCC(C)CC(=O)OC 528.4, C-Cl in CCl 349.7
  formed: C-C in C#CC 528.0, C-Cl in COC(=O)CC(C)CCl 359.8

C#CCC(C)CC(C)=O + Br -> C#CCBr + CCCC(C)=O: ΔH 43.4 kJ/mol
  broken: C-C in C#CCC(C)CC(C)=O 329.1, Br-H in Br 364.7
  formed: C-Br in C#CCBr 236.6, C-H in CCCC(C)=O 413.8